## Bonds broken and formed (calculated, gas phase, 298.15 K, bond dissociation enthalpies in kJ/mol, machine-learned potential, ±2 kJ/mol)

COc1c[nH]c(N(C)C)n1 + [H][H] (hydrogen) → CN(C)c1ncc[nH]1 + CO (methanol)
Broken: C-O in COc1c[nH]c(N(C)C)n1 444.6, H-H in [H][H] (hydrogen) 435.4
Formed: C-H in CN(C)c1ncc[nH]1 491.6, O-H in CO (methanol) 438.1
ΔH = 880.0 - 929.7 = -49.7 kJ/mol

C=C(C)COC=C[SiH3] + [H][H] (hydrogen) → C=C[SiH3] + C=C(C)CO
Broken: C-O in C=C(C)COC=C[SiH3] 421.3, H-H in [H][H] (hydrogen) 435.4
Formed: C-H in C=C[SiH3] 450.5, O-H in C=C(C)CO 440.5
ΔH = 856.7 - 891.0 = -34.3 kJ/mol